## Acidities, computed (isolated molecules, 298.15 K, ±0.5 kcal/mol)

### CC(=O)CCCOO

{"ion_formed": "CC(=O)[CH-]CCOO", "atom": "C", "deprotonation_enthalpy_kcal_per_mol": 351.8}
{"ion_formed": "[CH2-]C(=O)CCCOO", "atom": "C", "deprotonation_enthalpy_kcal_per_mol": 355.8}
{"ion_formed": "CC(=O)CCCO[O-]", "atom": "O", "deprotonation_enthalpy_kcal_per_mol": 363.4}

### CC(=O)OCCOO

{"ion_formed": "[CH2-]C(=O)OCCOO", "atom": "C", "deprotonation_enthalpy_kcal_per_mol": 360.3}
{"ion_formed": "CC(=O)OCCO[O-]", "atom": "O", "deprotonation_enthalpy_kcal_per_mol": 368.3}

### CC(C#N)OO

{"ion_formed": "CC(C#N)O[O-]", "atom": "O", "deprotonation_enthalpy_kcal_per_mol": 355.9}

### CC(C)(C)CCOO

{"ion_formed": "CC(C)(C)CCO[O-]", "atom": "O", "deprotonation_enthalpy_kcal_per_mol": 366.9}

### CC(C=O)OO

{"ion_formed": "CC(C=O)O[O-]", "atom": "O", "deprotonation_enthalpy_kcal_per_mol": 358.2}

### CC(CC#N)OO

{"ion_formed": "CC(CC#N)O[O-]", "atom": "O", "deprotonation_enthalpy_kcal_per_mol": 356.0}
{"ion_formed": "CC([CH-]C#N)OO", "atom": "C", "deprotonation_enthalpy_kcal_per_mol": 361.6}

### CC(CC(=O)O)OO

{"ion_formed": "CC(CC(=O)[O-])OO", "atom": "O", "deprotonation_enthalpy_kcal_per_mol": 331.9}
{"ion_formed": "CC([CH-]C(=O)O)OO", "atom": "C", "deprotonation_enthalpy_kcal_per_mol": 354.4}